## Calculated geometry of C#CN1CCCC[C@@H]1C(=O)C[C@@H]1SCC[C@@H]1CCO, C15H23NO2S (isolated molecules, Å, at the energy minimum)

Rotational constants (GHz): 0.440, 0.238, 0.184

42
C#CN1CCCC[C@@H]1C(=O)C[C@@H]1SCC[C@@H]1CCO C15H23NO2S
O 1.373 4.636 -0.788
H 0.534 -2.552 -3.361
H -3.020 1.772 3.083
C -2.704 1.151 2.246
H -0.647 -4.580 -2.499
H 2.020 -2.597 0.084
H 1.573 -3.549 -2.336
C 2.646 -0.119 -2.436
H -1.036 4.161 -0.082
C -0.917 2.484 1.249
C 0.678 -2.913 -2.345
C -2.349 2.004 1.037
C 1.084 -2.047 -0.071
S -1.176 0.264 2.716
C -0.100 1.230 1.593
C 1.830 -0.891 -1.993
H -0.393 2.718 -0.839
H 2.267 4.955 -0.659
C 0.300 0.394 0.386
H 0.118 -3.143 1.484
O 1.843 -0.782 1.778
N 0.895 -1.732 -1.493
H 0.794 1.483 2.159
H -0.990 -2.252 0.453
H -3.487 0.426 2.035
C 1.020 3.823 0.322
H 1.043 4.403 1.251
C 1.155 -0.789 0.783
H -1.418 -3.090 -1.960
H -2.404 1.409 0.123
H -1.198 -4.656 -0.041
H 0.531 -4.782 -0.329
C -0.380 3.304 0.082
H 1.726 2.994 0.429
H 3.348 0.572 -2.829
C -0.093 -2.875 0.449
C -0.329 -4.111 -0.408
H -3.040 2.841 0.928
H -0.569 0.044 -0.172
H 0.902 0.979 -0.316
C -0.521 -3.704 -1.862
H -0.912 3.115 2.145